Conformers, computed (isolated molecules, atoms numbered as in the SMILES, hydrogens last, from a machine-learned potential, ±0.1 kcal/mol)

**C(=C\[C@@H]1C[C@H]1c1cccs1)/c1ccco1**

| conformer | shape | relative energy (kcal/mol) |
| --- | --- | --- |
| 1 | C1-C2-C3-C4 -18°; C4-C5-C6-C7 -21°; C2-C1-C11-C12 178° | 0.00 |
| 2 | C1-C2-C3-C4 -13°; C4-C5-C6-C7 1°; C2-C1-C11-C12 -180° | 0.07 |
| 3 | C1-C2-C3-C4 95°; C4-C5-C6-C7 -18°; C2-C1-C11-C12 -178° | 0.35 |
| 4 | C1-C2-C3-C4 93°; C4-C5-C6-C7 106°; C2-C1-C11-C12 -180° | 0.39 |

**C(=C/[C@@H]1C[C@@H]1c1ccncc1)/C1CCC1**

| conformer | shape | relative energy (kcal/mol) |
| --- | --- | --- |
| 1 | C1-C2-C3-C4 -150°; C4-C5-C6-C7 -152°; C2-C1-C12-C13 126° | 0.00 |
| 2 | C1-C2-C3-C4 138°; C4-C5-C6-C7 160°; C2-C1-C12-C13 -127° | 0.25 |
| 3 | C1-C2-C3-C4 -152°; C4-C5-C6-C7 26°; C2-C1-C12-C13 173° | 0.71 |
| 4 | C1-C2-C3-C4 -179°; C4-C5-C6-C7 169°; C2-C1-C12-C13 -41° | 0.85 |
| 5 | C1-C2-C3-C4 -174°; C4-C5-C6-C7 -2°; C2-C1-C12-C13 -42° | 0.86 |